**Calculated bonds broken and formed (gas phase, 298.15 K, bond dissociation enthalpies in kJ/mol, ±2 kJ/mol)**

COCCc1cccc(F)c1 + water (O) → COCO + Cc1cccc(F)c1: ΔH 25.2 kJ/mol
  broken: C-C in COCCc1cccc(F)c1 312.9, O-H in water (O) 496.4
  formed: C-O in COCO 408.7, C-H in Cc1cccc(F)c1 375.4